Computed reaction enthalpies from bond strengths (gas phase, 298.15 K, bond dissociation enthalpies in kJ/mol, from a machine-learned potential, ±1.9 kJ/mol)

O=C1CC(F)CO1 + S (hydrogen sulfide) -> O=C1CC(S)CO1 + F (hydrogen fluoride): ΔH -23.3 kJ/mol
  broken: C-F in O=C1CC(F)CO1 468.9, S-H in S (hydrogen sulfide) 380.5
  formed: C-S in O=C1CC(S)CO1 302.4, F-H in F (hydrogen fluoride) 570.3